A relaxed molecule: calculated positions (Å); atoms in the order of the SMILES, hydrogens last

Positions:
N1 -3.567 2.432 0.451
C2 -2.566 2.943 0.723
C3 -1.276 3.566 1.048
N4 -0.166 3.021 0.266
C5 0.103 1.775 0.394
C6 -0.525 0.807 1.288
C7 -0.373 -0.526 1.188
C8 0.299 -1.257 0.106
C9 1.038 -2.403 0.416
C10 1.698 -3.119 -0.572
C11 1.597 -2.698 -1.892
Cl12 2.407 -3.591 -3.131
C13 0.840 -1.586 -2.234
C14 0.192 -0.872 -1.233
H15 -1.353 4.629 0.831
H16 -1.101 3.461 2.121
H17 0.929 1.414 -0.211
H18 -1.105 1.186 2.119
H19 -0.787 -1.140 1.979
H20 1.109 -2.728 1.445
H21 2.281 -3.994 -0.328
H22 0.750 -1.292 -3.269
H23 -0.428 -0.029 -1.502

Bonds of each atom but hydrogen, with their lengths:
N1: C2 1.156
C2: N1 1.156, C3 1.469
C3: C2 1.469, N4 1.463, H15 1.088, H16 1.092
N4: C3 1.463, C5 1.281
C5: N4 1.281, C6 1.460, H17 1.086
C6: C5 1.460, C7 1.345, H18 1.082
C7: C6 1.345, C8 1.469, H19 1.084
C8: C7 1.469, C9 1.398, C14 1.397
C9: C8 1.398, C10 1.387, H20 1.081
C10: C9 1.387, C11 1.389, H21 1.079
C11: C10 1.389, Cl12 1.729, C13 1.388
Cl12: C11 1.729
C13: C11 1.388, C14 1.390, H22 1.080
C14: C8 1.397, C13 1.390, H23 1.080

Double bonds: N4=C5, C6=C7
Triple bond: N1#C2
Aromatic bonds: C8:C9, C8:C14, C9:C10, C10:C11, C11:C13, C13:C14

SMILES: N#CC/N=C\C=C/c1ccc(Cl)cc1